# Computed acidities of N#CCC(=O)C[N+](=O)[O-] (isolated molecules, 298.15 K, from a machine-learned potential, ±0.5 kcal/mol)

ion formed	atom	deprotonation enthalpy (kcal/mol)
N#CCC(=O)[CH-][N+](=O)[O-]	C	317.9
N#C[CH-]C(=O)C[N+](=O)[O-]	C	321.4